## Computed bonds broken and formed (gas phase, 298.15 K, bond dissociation enthalpies in kcal/mol, from a machine-learned potential, ±0.6 kcal/mol)

C#Cc1cc(S)cc(C(C)C)c1 + N (ammonia) → CC(C)N + C#Cc1cccc(S)c1; broken C-C in C#Cc1cc(S)cc(C(C)C)c1 101.4, N-H in N (ammonia) 107.2; formed C-N in CC(C)N 85.9, C-H in C#Cc1cccc(S)c1 112.9; ΔH 208.6 - 198.8 = 9.8 kcal/mol